## Bonds broken and formed, computed (gas phase, 298.15 K, bond dissociation enthalpies in kJ/mol, machine-learned potential, ±2 kJ/mol)

CC1=CC2CCC1C2 + C → CC + C1=CC2CCC1C2; broken C-C in CC1=CC2CCC1C2 443.5, C-H in C 438.0; formed C-C in CC 376.5, C-H in C1=CC2CCC1C2 476.3; ΔH 881.5 - 852.8 = 28.7 kJ/mol